Vibrations, calculated (gas phase, harmonic)

O/C=C/N[C@@H](F)[C@H]1CCCNC1, C8H15FN2O:

Frequencies (harmonic, cm-1): 52, 56, 93, 135, 147, 187, 205, 237, 272, 310, 330, 368, 405, 428, 452, 497, 531, 576, 624, 711, 771, 810, 832, 871, 884, 910, 922, 941, 982, 985, 1058, 1063, 1120, 1142, 1144, 1160, 1180, 1189, 1203, 1240, 1263, 1294, 1317, 1326, 1349, 1350, 1367, 1373, 1384, 1385, 1390, 1396, 1425, 1482, 1491, 1492, 1501, 1508, 1529, 1751, 2995, 3010, 3016, 3019, 3025, 3063, 3075, 3090, 3094, 3120, 3191, 3197, 3510, 3578, 3876
Zero-point energy: 147.6 kcal/mol
Entropy at 298.15 K (vibrations below 60 cm^-1 counted as 60): 458.5 J/(mol K)
Rotational constants (GHz): 2.410, 0.396, 0.361

OCC#C[C@@H]1CCC[C@@H](B(O)O)N1, C8H14BNO3:

Frequencies (harmonic, cm-1): 10, 42, 61, 90, 112, 121, 173, 223, 243, 260, 294, 330, 379, 423, 435, 465, 490, 517, 538, 570, 611, 672, 741, 766, 781, 834, 874, 887, 928, 966, 989, 999, 1025, 1061, 1067, 1074, 1077, 1103, 1138, 1167, 1180, 1223, 1228, 1255, 1287, 1309, 1343, 1354, 1357, 1369, 1385, 1386, 1412, 1427, 1448, 1478, 1492, 1497, 1504, 1510, 2307, 3004, 3008, 3019, 3024, 3029, 3031, 3083, 3087, 3091, 3106, 3504, 3734, 3844, 3852
Zero-point energy: 142.5 kcal/mol
Entropy at 298.15 K (vibrations below 60 cm^-1 counted as 60): 487.7 J/(mol K)
Rotational constants (GHz): 1.448, 0.363, 0.313

OCC#C[C@@H]1CCC[C@H](B(O)O)N1, C8H14BNO3:

Frequencies (harmonic, cm-1): 3, 48, 57, 83, 104, 129, 162, 223, 238, 266, 293, 305, 334, 386, 439, 490, 502, 522, 536, 572, 581, 654, 706, 794, 810, 845, 866, 874, 939, 948, 991, 1003, 1013, 1062, 1074, 1077, 1102, 1138, 1152, 1156, 1183, 1222, 1227, 1260, 1297, 1325, 1334, 1357, 1364, 1368, 1387, 1392, 1412, 1427, 1466, 1478, 1488, 1488, 1499, 1510, 2309, 2913, 2934, 3022, 3028, 3031, 3049, 3078, 3085, 3104, 3109, 3506, 3784, 3844, 3899
Zero-point energy: 142.5 kcal/mol
Entropy at 298.15 K (vibrations below 60 cm^-1 counted as 60): 491.7 J/(mol K)
Rotational constants (GHz): 1.440, 0.325, 0.281

OCC#Cc1cc(O)on1, C6H5NO3:

Frequencies (harmonic, cm-1): 7, 65, 80, 159, 249, 280, 305, 315, 386, 408, 465, 535, 597, 671, 709, 724, 774, 921, 935, 994, 1022, 1045, 1082, 1177, 1221, 1227, 1362, 1372, 1424, 1484, 1506, 1510, 1696, 2314, 3038, 3113, 3305, 3816, 3840
Zero-point energy: 66.0 kcal/mol
Entropy at 298.15 K (vibrations below 60 cm^-1 counted as 60): 408.1 J/(mol K)
Rotational constants (GHz): 5.535, 0.487, 0.463

OC/C(=C/c1ccccc1)c1ccncn1, C13H12N2O:

Frequencies (harmonic, cm-1): 36, 42, 65, 85, 134, 138, 178, 250, 284, 285, 356, 375, 407, 414, 486, 532, 577, 595, 625, 633, 680, 707, 720, 751, 788, 807, 848, 862, 863, 896, 942, 984, 992, 1008, 1008, 1011, 1018, 1021, 1050, 1062, 1096, 1101, 1118, 1173, 1186, 1199, 1208, 1225, 1244, 1266, 1319, 1327, 1355, 1379, 1402, 1427, 1455, 1479, 1502, 1512, 1530, 1587, 1623, 1628, 1649, 1692, 3007, 3106, 3141, 3176, 3180, 3181, 3191, 3191, 3199, 3210, 3220, 3728
Zero-point energy: 141.1 kcal/mol
Entropy at 298.15 K (vibrations below 60 cm^-1 counted as 60): 481.9 J/(mol K)
Rotational constants (GHz): 0.817, 0.393, 0.297

OC/C(=C\c1ccccc1)c1ccncn1, C13H12N2O:

Frequencies (harmonic, cm-1): 44, 53, 71, 85, 122, 142, 191, 249, 288, 301, 335, 375, 413, 425, 497, 536, 550, 578, 625, 660, 666, 700, 713, 762, 794, 805, 848, 854, 868, 911, 952, 983, 989, 997, 1008, 1015, 1018, 1021, 1044, 1052, 1089, 1100, 1108, 1174, 1188, 1206, 1207, 1228, 1243, 1306, 1325, 1337, 1366, 1375, 1396, 1426, 1444, 1481, 1500, 1518, 1533, 1590, 1623, 1628, 1650, 1688, 3034, 3132, 3142, 3172, 3180, 3184, 3189, 3191, 3200, 3209, 3217, 3766
Zero-point energy: 141.4 kcal/mol
Entropy at 298.15 K (vibrations below 60 cm^-1 counted as 60): 481.4 J/(mol K)
Rotational constants (GHz): 1.404, 0.265, 0.228